Geometry and vibrations, computed (gas phase, Å, at the energy minimum)

CC(=O)CCC[C@@H](Br)CCO, C8H15BrO2

Harmonic vibrations (cm^-1): 27, 39, 76, 102, 126, 137, 140, 182, 227, 252, 276, 351, 365, 406, 469, 496, 521, 541, 608, 635, 753, 818, 830, 876, 900, 930, 968, 1004, 1038, 1051, 1089, 1097, 1118, 1143, 1169, 1184, 1218, 1231, 1256, 1276, 1324, 1341, 1360, 1376, 1389, 1402, 1409, 1417, 1440, 1470, 1480, 1482, 1484, 1496, 1503, 1517, 1757, 3025, 3039, 3042, 3043, 3046, 3063, 3082, 3089, 3099, 3106, 3112, 3120, 3136, 3167, 3766
Zero-point energy: 140.8 kcal/mol
Entropy at 298.15 K (vibrations below 60 cm^-1 counted as 60): 482.1 J/(mol K)
Rotational constants (GHz): 0.987, 0.490, 0.361

26
C8H15BrO2
O -1.5080 -0.2477 1.1924
C -1.5266 -1.2389 0.4863
H -0.4616 -3.0084 -0.0735
H -0.4139 1.2516 1.8947
H -0.3693 -1.5119 -2.0231
H -0.2977 0.6927 -0.9282
H -3.6415 -1.1219 0.1894
H 1.9520 2.5217 -0.7271
H -0.3844 2.5493 0.1248
H 1.3312 0.0592 0.9454
C -2.8149 -1.7743 -0.0723
H 2.5497 2.2154 0.9031
C 0.6310 0.1440 -1.1023
C 0.3267 -1.3473 -1.1978
H -2.9911 -2.7751 0.3236
C -0.2572 -1.9504 0.0913
O 0.1216 2.0344 2.0645
H 0.6244 3.6831 1.0082
C 0.4536 2.6233 0.8231
H 0.4586 -1.8634 0.9068
H -2.7381 -1.8704 -1.1560
H 1.2391 -1.8908 -1.4419
Br 3.3670 -0.2234 -0.3981
C 1.5961 0.5298 0.0035
C 1.7231 2.0255 0.2195
H 1.0302 0.4938 -2.0559

C#C[C@@H]1C[C@@H](Cl)C[C@@](N)(NC(C)=O)C[C@H]1OC(F)(F)F, C12H16ClF3N2O2

Harmonic vibrations (cm^-1): 25, 36, 48, 49, 64, 78, 80, 95, 106, 160, 170, 181, 203, 233, 252, 280, 297, 320, 328, 356, 376, 388, 398, 421, 452, 461, 475, 499, 517, 540, 580, 632, 638, 644, 657, 661, 668, 679, 757, 793, 819, 829, 862, 904, 914, 927, 944, 969, 976, 1015, 1038, 1051, 1060, 1087, 1096, 1115, 1139, 1165, 1180, 1194, 1236, 1237, 1261, 1272, 1279, 1298, 1307, 1315, 1332, 1350, 1373, 1392, 1397, 1405, 1406, 1419, 1429, 1479, 1484, 1493, 1503, 1511, 1540, 1680, 1729, 2175, 3046, 3053, 3058, 3064, 3077, 3086, 3100, 3109, 3122, 3128, 3145, 3147, 3459, 3485, 3566, 3641
Zero-point energy: 176.5 kcal/mol
Entropy at 298.15 K (vibrations below 60 cm^-1 counted as 60): 618.3 J/(mol K)
Rotational constants (GHz): 0.375, 0.253, 0.203

36
C12H16ClF3N2O2
C 1.3277 -1.3221 -2.1010
H -5.0999 0.3351 -1.1405
F 1.6599 -0.0819 -2.4795
H -2.6487 -2.5314 0.9544
F 2.4371 -1.9646 -1.7698
C -4.1765 -0.1767 -1.0246
C -1.8586 -1.4633 -0.7110
C -3.1314 -0.7626 -0.8959
H 0.1796 2.0893 2.4381
H -0.8795 -0.3755 -2.2504
H -0.9129 -2.7220 0.7598
H -1.6145 1.1327 -0.2978
N -0.3445 1.9733 1.5786
N 1.6069 0.8780 0.6274
C 3.6956 1.7437 -0.2575
F 0.8023 -1.9198 -3.1758
H -1.8591 -2.3339 -1.3713
H -0.1641 2.7971 1.0159
O 0.5046 -1.3416 -1.0495
C -0.6007 0.7747 -0.4734
H 0.6099 -1.2201 1.4800
H 4.0898 0.8004 0.1138
H 3.8741 1.8110 -1.3282
H 0.2279 -0.1025 2.7816
Cl -1.7748 -1.7228 3.3849
C -1.7282 -1.9989 0.7225
C -1.4805 -0.9421 1.7896
C 0.1534 0.8105 0.8677
C -0.0554 -0.4071 1.7745
H -2.2004 -0.1280 1.7323
H -0.1209 1.5016 -1.1258
C 2.2161 1.9079 -0.0148
O 1.6157 2.9122 -0.3710
H 2.1446 0.0442 0.7841
H 4.2186 2.5677 0.2220
C -0.7132 -0.5622 -1.1896